Computed conformers of FC(F)(F)c1nc2ccc(C3CC3)cc2[nH]1 (gas phase, atoms numbered as in the SMILES, hydrogens last, machine-learned potential, ±0.004 eV):

conformer: shape | energy above the lowest (eV)
- 1: F1-C2-C5-N6 180°; C9-C10-C11-C12 35° | 0.000
- 2: F1-C2-C5-N6 -60°; C9-C10-C11-C12 145° | 0.011
- 3: F1-C2-C5-N6 -179°; C9-C10-C11-C12 -128° | 0.037